# Enthalpies of isomers of C17H17N3S (computed, isolated molecules, 298.15 K, ±1.3 kJ/mol)

| isomer | enthalpy above the lowest of these (kJ/mol) |
| --- | --- |
| N#CCN1CSC[C@@H](/C=C\c2cc3ccccc3cn2)C1 | 8 |
| N#CCN1CSC[C@@H](/C=C/c2cc3ccccc3cn2)C1 | 0 |